## Calculated reaction thermochemistry (gas phase, 298.15 K, ±2 kJ/mol)

reaction: reaction enthalpy (kJ/mol) | ΔG (kJ/mol) | log10 K
- O=CCC(O)CF → O=CC=CCF + O (water): 44.4 | -3.8 | 0.7